# Computed isomers of C7H3F3O2 (isolated molecules, 298.15 K, ±2 kJ/mol)

isomer	enthalpy above the lowest of these (kJ/mol)
C#Cc1ccc(OC(F)(F)F)o1	156.3
O=C1C=CC(=O)C(C(F)(F)F)=C1	0.0